**Electron affinities of radicals, calculated (isolated molecules, 298.15 K, ±0.5 kcal/mol)**

radical: anion | electron affinity (kcal/mol)
- CC(=O)C=C([O])F: CC(=O)C=C([O-])F | 74.9
- CC(=O)C=C([O])O: CC(=O)C=C([O-])O | 74.4
- CC(=O)C=C([O])OC(F)(F)F: CC(=O)C=C([O-])OC(F)(F)F | 80.0
- CC(=O)C=C([O])Oc1ccccc1: CC(=O)C=C([O-])Oc1ccccc1 | 70.5
- CC(=O)C=C([O])P(C)C: CC(=O)C=C([O-])P(C)C | 70.2
- CC(=O)C=C([O])S: CC(=O)C=C([O-])S | 74.9
- CC(=O)C=C(O)[S]: CC(=O)C=C(O)[S-] | 73.4
- CC(=O)C=C([O])S(C)(=O)=O: CC(=O)C=C([O-])S(C)(=O)=O | 86.2
- [CH2]S(=O)(=O)C(O)=CC(C)=O: [CH2-]S(=O)(=O)C(O)=CC(C)=O | 64.9
- CC(=O)C=C([O])S(C)=O: CC(=O)C=C([O-])S(C)=O | 81.8
- CC(=O)C=C([O])[SiH3]: CC(=O)C=C([O-])[SiH3] | 73.3
- CC(=O)C=C([O])c1ccc(C#N)cc1: CC(=O)C=C([O-])c1ccc(C#N)cc1 | 77.8
- CC(=O)C=C([O])c1ccc(C(F)(F)F)cc1: CC(=O)C=C([O-])c1ccc(C(F)(F)F)cc1 | 75.2
- CC(=O)C=C([O])c1ccc(C)cc1: CC(=O)C=C([O-])c1ccc(C)cc1 | 67.4